Reaction thermochemistry, computed (gas phase, 298.15 K, machine-learned potential, ±0.5 kcal/mol):

{"reaction": "CSCNCS(C)(=O)=O + ClCl ⇌ CS(=O)(=O)CNCSCCl + Cl", "type": "chlorination of a saturated carbon", "heat_of_reaction_kcal_per_mol": -26.0, "delta_g_kcal_per_mol": -25.1, "log10_k": 18.4}
{"reaction": "CSCNCS(C)(=O)=O + OO ⇌ CS(=O)CNCS(C)(=O)=O + O", "type": "oxidation of the sulfur atom with hydrogen peroxide", "heat_of_reaction_kcal_per_mol": -51.4, "delta_g_kcal_per_mol": -49.6, "log10_k": 36.3}
{"reaction": "CSCNCS(C)(=O)=O + ClCl ⇌ CSC(Cl)NCS(C)(=O)=O + Cl", "type": "chlorination of a saturated carbon", "heat_of_reaction_kcal_per_mol": -30.8, "delta_g_kcal_per_mol": -30.2, "log10_k": 22.1}
{"reaction": "ClCNCBr + N ⇌ NCNCCl + Br", "type": "exchange of bromine for amino", "heat_of_reaction_kcal_per_mol": 2.1, "delta_g_kcal_per_mol": 2.7, "log10_k": -2.0}
{"reaction": "ClCNCBr + Cl ⇌ ClCNCCl + Br", "type": "exchange of bromine for chlorine", "heat_of_reaction_kcal_per_mol": 2.4, "delta_g_kcal_per_mol": 2.3, "log10_k": -1.7}
{"reaction": "ClCNCBr + ClCl ⇌ ClC(Cl)NCBr + Cl", "type": "chlorination of a saturated carbon", "heat_of_reaction_kcal_per_mol": -26.6, "delta_g_kcal_per_mol": -25.8, "log10_k": 18.9}
{"reaction": "ClCNCBr + O ⇌ OCNCBr + Cl", "type": "exchange of chlorine for hydroxyl", "heat_of_reaction_kcal_per_mol": 0.1, "delta_g_kcal_per_mol": 0.9, "log10_k": -0.7}
{"reaction": "ClCNCC1CC1 + O ⇌ OCNCC1CC1 + Cl", "type": "exchange of chlorine for hydroxyl", "heat_of_reaction_kcal_per_mol": 6.5, "delta_g_kcal_per_mol": 7.6, "log10_k": -5.6}
{"reaction": "ClCNCC1CC1 + [H][H] ⇌ CCCCNCCl", "type": "opening of the three-membered ring with hydrogen", "heat_of_reaction_kcal_per_mol": -34.8, "delta_g_kcal_per_mol": -27.1, "log10_k": 19.9}
{"reaction": "ClCNCC1CC1 + C ⇌ CC1CC1 + CNCCl", "type": "exchange of groups with methane", "heat_of_reaction_kcal_per_mol": 5.2, "delta_g_kcal_per_mol": 3.2, "log10_k": -2.3}
{"reaction": "ClCNCC1CC1 + ClCl ⇌ ClCNCC1(Cl)CC1 + Cl", "type": "chlorination of a saturated carbon", "heat_of_reaction_kcal_per_mol": -29.4, "delta_g_kcal_per_mol": -28.6, "log10_k": 21.0}
{"reaction": "ClCNCCl + O ⇌ OCNCCl + Cl", "type": "exchange of chlorine for hydroxyl", "heat_of_reaction_kcal_per_mol": 0.2, "delta_g_kcal_per_mol": 1.2, "log10_k": -0.9}
{"reaction": "ClCNCCl + ClCl ⇌ ClCNC(Cl)Cl + Cl", "type": "chlorination of a saturated carbon", "heat_of_reaction_kcal_per_mol": -26.7, "delta_g_kcal_per_mol": -25.9, "log10_k": 19.0}
{"reaction": "FCNCC(F)(F)F + ClCl ⇌ FCNC(Cl)C(F)(F)F + Cl", "type": "chlorination of a saturated carbon", "heat_of_reaction_kcal_per_mol": -25.2, "delta_g_kcal_per_mol": -24.3, "log10_k": 17.8}
{"reaction": "FCNCC(F)(F)F + C ⇌ CCNCF + FC(F)F", "type": "exchange of groups with methane", "heat_of_reaction_kcal_per_mol": 7.3, "delta_g_kcal_per_mol": 5.6, "log10_k": -4.1}
{"reaction": "FCNCC(F)(F)F + C ⇌ CC(F)(F)F + CNCF", "type": "exchange of groups with methane", "heat_of_reaction_kcal_per_mol": 0.8, "delta_g_kcal_per_mol": -0.5, "log10_k": 0.4}
{"reaction": "FCNCC(F)(F)F + ClCl ⇌ FC(Cl)NCC(F)(F)F + Cl", "type": "chlorination of a saturated carbon", "heat_of_reaction_kcal_per_mol": -28.9, "delta_g_kcal_per_mol": -28.2, "log10_k": 20.7}
{"reaction": "FCNCC1CC1 + C ⇌ CC1CC1 + CNCF", "type": "exchange of groups with methane", "heat_of_reaction_kcal_per_mol": 5.0, "delta_g_kcal_per_mol": 3.1, "log10_k": -2.3}
{"reaction": "FCNCC1CC1 + [H][H] ⇌ CC(C)CNCF", "type": "opening of the three-membered ring with hydrogen", "heat_of_reaction_kcal_per_mol": -37.3, "delta_g_kcal_per_mol": -29.4, "log10_k": 21.6}
{"reaction": "FCNCC1CC1 + ClCl ⇌ FCNCC1(Cl)CC1 + Cl", "type": "chlorination of a saturated carbon", "heat_of_reaction_kcal_per_mol": -29.6, "delta_g_kcal_per_mol": -28.8, "log10_k": 21.1}
{"reaction": "FCNCC1CC1 + ClCl ⇌ FCNC(Cl)C1CC1 + Cl", "type": "chlorination of a saturated carbon", "heat_of_reaction_kcal_per_mol": -31.9, "delta_g_kcal_per_mol": -31.3, "log10_k": 22.9}
{"reaction": "FCNCF + ClCl ⇌ FCNC(F)Cl + Cl", "type": "chlorination of a saturated carbon", "heat_of_reaction_kcal_per_mol": -29.1, "delta_g_kcal_per_mol": -28.7, "log10_k": 21.0}
{"reaction": "FCNCc1ccccc1 + ClCl ⇌ FCNCc1cccc(Cl)c1 + Cl", "type": "chlorination of the aromatic ring", "heat_of_reaction_kcal_per_mol": -29.5, "delta_g_kcal_per_mol": -28.9, "log10_k": 21.2}
{"reaction": "FCNCc1ccccc1 + O[N+](=O)[O-] ⇌ O=[N+]([O-])c1cccc(CNCF)c1 + O", "type": "nitration of the aromatic ring with nitric acid", "heat_of_reaction_kcal_per_mol": -30.5, "delta_g_kcal_per_mol": -29.4, "log10_k": 21.5}
{"reaction": "FCNCc1ccccc1 + O[N+](=O)[O-] ⇌ O=[N+]([O-])c1ccc(CNCF)cc1 + O", "type": "nitration of the aromatic ring with nitric acid", "heat_of_reaction_kcal_per_mol": -30.6, "delta_g_kcal_per_mol": -29.1, "log10_k": 21.4}
{"reaction": "FCNCc1ccccc1 + C ⇌ CNCF + Cc1ccccc1", "type": "exchange of groups with methane", "heat_of_reaction_kcal_per_mol": 3.8, "delta_g_kcal_per_mol": 0.9, "log10_k": -0.6}
{"reaction": "N#CCNCBr + ClCl ⇌ N#CC(Cl)NCBr + Cl", "type": "chlorination of a saturated carbon", "heat_of_reaction_kcal_per_mol": -24.3, "delta_g_kcal_per_mol": -23.8, "log10_k": 17.4}
{"reaction": "N#CCNCBr + O ⇌ NC(=O)CNCBr", "type": "addition of water to the C≡N bond", "heat_of_reaction_kcal_per_mol": -20.8, "delta_g_kcal_per_mol": -9.5, "log10_k": 7.0}
{"reaction": "N#CCNCBr + N ⇌ N#CCNCN + Br", "type": "exchange of bromine for amino", "heat_of_reaction_kcal_per_mol": 4.6, "delta_g_kcal_per_mol": 5.1, "log10_k": -3.7}
{"reaction": "N#CCNCBr + Cl ⇌ N#CCNCCl + Br", "type": "exchange of bromine for chlorine", "heat_of_reaction_kcal_per_mol": 2.4, "delta_g_kcal_per_mol": 2.3, "log10_k": -1.7}
{"reaction": "N#CCNCC(N)=O + O ⇌ NC(=O)CNCC(N)=O", "type": "addition of water to the C≡N bond", "heat_of_reaction_kcal_per_mol": -19.0, "delta_g_kcal_per_mol": -7.1, "log10_k": 5.2}
{"reaction": "N#CCNCC(N)=O + ClCl ⇌ N#CC(Cl)NCC(N)=O + Cl", "type": "chlorination of a saturated carbon", "heat_of_reaction_kcal_per_mol": -28.5, "delta_g_kcal_per_mol": -28.4, "log10_k": 20.8}
{"reaction": "N#CCNCC(N)=O + C ⇌ CCNCC#N + NC=O", "type": "exchange of groups with methane", "heat_of_reaction_kcal_per_mol": 8.1, "delta_g_kcal_per_mol": 5.5, "log10_k": -4.0}
{"reaction": "N#CCNCC(N)=O + C ⇌ CC(N)=O + CNCC#N", "type": "exchange of groups with methane", "heat_of_reaction_kcal_per_mol": 4.2, "delta_g_kcal_per_mol": 0.7, "log10_k": -0.5}
{"reaction": "N#CCNCC=O + C ⇌ C=O + CCNCC#N", "type": "exchange of groups with methane", "heat_of_reaction_kcal_per_mol": 9.3, "delta_g_kcal_per_mol": 8.0, "log10_k": -5.8}
{"reaction": "N#CCNCC=O + ClCl ⇌ N#CC(Cl)NCC=O + Cl", "type": "chlorination of a saturated carbon", "heat_of_reaction_kcal_per_mol": -27.7, "delta_g_kcal_per_mol": -27.2, "log10_k": 19.9}
{"reaction": "N#CCNCC=O + C#N ⇌ N#CCNCC(O)C#N", "type": "addition of hydrogen cyanide to the carbonyl group", "heat_of_reaction_kcal_per_mol": -13.7, "delta_g_kcal_per_mol": -2.5, "log10_k": 1.8}
{"reaction": "N#CCNCC=O + C ⇌ CC#N + CNCC=O", "type": "exchange of groups with methane", "heat_of_reaction_kcal_per_mol": 1.5, "delta_g_kcal_per_mol": 0.3, "log10_k": -0.2}
{"reaction": "N#CCNCCN + O ⇌ NCCNCC(N)=O", "type": "addition of water to the C≡N bond", "heat_of_reaction_kcal_per_mol": -20.4, "delta_g_kcal_per_mol": -9.2, "log10_k": 6.8}
{"reaction": "N#CCNCCN + ClCl ⇌ N#CCNC(Cl)CN + Cl", "type": "chlorination of a saturated carbon", "heat_of_reaction_kcal_per_mol": -34.2, "delta_g_kcal_per_mol": -33.4, "log10_k": 24.5}
{"reaction": "N#CCNCCN + C ⇌ CC#N + CNCCN", "type": "exchange of groups with methane", "heat_of_reaction_kcal_per_mol": 2.0, "delta_g_kcal_per_mol": 0.9, "log10_k": -0.7}
{"reaction": "N#CCNCCN + C ⇌ CCN + CNCC#N", "type": "exchange of groups with methane", "heat_of_reaction_kcal_per_mol": 5.1, "delta_g_kcal_per_mol": 3.0, "log10_k": -2.2}